**Computed deprotonation enthalpies of CC(=O)NCC(C)(C)F (gas phase, 298.15 K, ±2 kJ/mol)**

{"ion_formed": "CC(=O)[N-]CC(C)(C)F", "atom": "N", "deprotonation_enthalpy_kj_per_mol": 1489}
{"ion_formed": "[CH2-]C(=O)NCC(C)(C)F", "atom": "C", "deprotonation_enthalpy_kj_per_mol": 1563}